**Deprotonation enthalpies of CC(=O)C(F)(F)F (computed, isolated molecules, 298.15 K, machine-learned potential, ±0.4 kcal/mol)**

ion formed: atom | deprotonation enthalpy (kcal/mol)
- [CH2-]C(=O)C(F)(F)F: C | 349.3